Isomers of C4H5F3O2S (computed, gas phase, 298.15 K, machine-learned potential, ±1.9 kJ/mol)

isomer	ΔH relative to the lowest isomer listed (kJ/mol)
O=C(CC(F)(F)F)OCS	0.0
OCC(=S)COC(F)(F)F	109.3
CS(=O)(=O)/C=C/C(F)(F)F	120.8